Conformers of NS(=O)(=O)[C@@H]1CC[C@@H](CS[C@]23CCCC[C@@H]2CC3)[C@H]1C(F)F (computed, gas phase, atoms numbered as in the SMILES, hydrogens last, from a machine-learned potential, ±0.4 kJ/mol):

conformer  shape                                                                                                                                                              energy above the lowest (kJ/mol)
1          H23-N1-S2-O3 130°; N1-S2-C5-C6 -61°; C7-C8-C9-S10 -63°; C8-C9-S10-C11 -116°; C9-S10-C11-C12 -79°; S10 on C11 axial; C18 on C11 equatorial; C17 on C16 equatorial   0.00
2          H23-N1-S2-O3 -135°; N1-S2-C5-C6 -177°; C7-C8-C9-S10 -62°; C8-C9-S10-C11 -63°; C9-S10-C11-C12 -50°; S10 on C11 axial; C18 on C11 equatorial; C17 on C16 equatorial  1.82
3          H23-N1-S2-O3 -12°; N1-S2-C5-C6 -177°; C7-C8-C9-S10 -68°; C8-C9-S10-C11 141°; C9-S10-C11-C12 -78°; S10 on C11 axial; C18 on C11 equatorial; C17 on C16 equatorial   5.49
4          H23-N1-S2-O3 -133°; N1-S2-C5-C6 63°; C7-C8-C9-S10 -176°; C8-C9-S10-C11 102°; C9-S10-C11-C12 -69°; S10 on C11 axial; C18 on C11 equatorial; C17 on C16 equatorial   8.61
5          H23-N1-S2-O3 5°; N1-S2-C5-C6 -60°; C7-C8-C9-S10 -177°; C8-C9-S10-C11 -171°; C9-S10-C11-C12 -72°                                                                    11.20